Conformers, computed (isolated molecules, atoms numbered as in the SMILES, hydrogens last, ±0.4 kJ/mol)

CC(C)CC(=O)/C=C/CBr:

conformer: shape | relative energy (kJ/mol)
- 1: C1-C2-C4-C5 -168°; C2-C4-C5-O6 11°; C4-C5-C7-C8 -4°; C7-C8-C9-Br10 -118° | 0.00
- 2: C1-C2-C4-C5 -176°; C2-C4-C5-O6 -102°; C4-C5-C7-C8 8°; C7-C8-C9-Br10 117° | 1.05
- 3: C1-C2-C4-C5 -167°; C2-C4-C5-O6 9°; C4-C5-C7-C8 -176°; C7-C8-C9-Br10 -114° | 1.10
- 4: C1-C2-C4-C5 -63°; C2-C4-C5-O6 100°; C4-C5-C7-C8 -3°; C7-C8-C9-Br10 117° | 1.95
- 5: C1-C2-C4-C5 -70°; C2-C4-C5-O6 -9°; C4-C5-C7-C8 179°; C7-C8-C9-Br10 -2° | 2.62

CC(C)CC(=O)/C=C\CBr:

- 1: C1-C2-C4-C5 -70°; C2-C4-C5-O6 -13°; C4-C5-C7-C8 -164°; C7-C8-C9-Br10 121° | 0.00
- 2: C1-C2-C4-C5 -59°; C2-C4-C5-O6 115°; C4-C5-C7-C8 150°; C7-C8-C9-Br10 -120° | 0.18
- 3: C1-C2-C4-C5 180°; C2-C4-C5-O6 115°; C4-C5-C7-C8 153°; C7-C8-C9-Br10 -120° | 0.23
- 4: C1-C2-C4-C5 -167°; C2-C4-C5-O6 7°; C4-C5-C7-C8 -162°; C7-C8-C9-Br10 128° | 0.28
- 5: C1-C2-C4-C5 -63°; C2-C4-C5-O6 105°; C4-C5-C7-C8 -171°; C7-C8-C9-Br10 125° | 2.62

CC(C)CC(=O)/C=C/CC(C)(C)C:

- 1: C1-C2-C4-C5 167°; C2-C4-C5-O6 -9°; C4-C5-C7-C8 0°; C7-C8-C9-C10 116°; C8-C9-C10-C11 -180° | 0.00
- 2: C1-C2-C4-C5 70°; C2-C4-C5-O6 10°; C4-C5-C7-C8 -1°; C7-C8-C9-C10 114°; C8-C9-C10-C11 -180° | 0.05
- 3: C1-C2-C4-C5 167°; C2-C4-C5-O6 -9°; C4-C5-C7-C8 -180°; C7-C8-C9-C10 115°; C8-C9-C10-C11 59° | 0.66
- 4: C1-C2-C4-C5 64°; C2-C4-C5-O6 69°; C4-C5-C7-C8 2°; C7-C8-C9-C10 -114°; C8-C9-C10-C11 -179° | 0.97
- 5: C1-C2-C4-C5 176°; C2-C4-C5-O6 111°; C4-C5-C7-C8 174°; C7-C8-C9-C10 113°; C8-C9-C10-C11 59° | 1.98

CC(C)CC(=O)/C=C\CC(C)(C)C:

- 1: C1-C2-C4-C5 -168°; C2-C4-C5-O6 11°; C4-C5-C7-C8 165°; C7-C8-C9-C10 108°; C8-C9-C10-C11 60° | 0.00
- 2: C1-C2-C4-C5 69°; C2-C4-C5-O6 12°; C4-C5-C7-C8 178°; C7-C8-C9-C10 -102°; C8-C9-C10-C11 -176° | 0.08
- 3: C1-C2-C4-C5 174°; C2-C4-C5-O6 106°; C4-C5-C7-C8 173°; C7-C8-C9-C10 -102°; C8-C9-C10-C11 65° | 1.00
- 4: C1-C2-C4-C5 -70°; C2-C4-C5-O6 -10°; C4-C5-C7-C8 -167°; C7-C8-C9-C10 150°; C8-C9-C10-C11 -176° | 3.24

CC(C)CC(=O)/C=C/CC(F)(F)F:

- 1: C1-C2-C4-C5 -167°; C2-C4-C5-O6 9°; C4-C5-C7-C8 1°; C7-C8-C9-C10 123°; C8-C9-C10-F11 58° | 0.00
- 2: C1-C2-C4-C5 -167°; C2-C4-C5-O6 10°; C4-C5-C7-C8 177°; C7-C8-C9-C10 122°; C8-C9-C10-F11 179° | 0.92
- 3: C1-C2-C4-C5 -70°; C2-C4-C5-O6 -9°; C4-C5-C7-C8 177°; C7-C8-C9-C10 118°; C8-C9-C10-F11 177° | 0.97
- 4: C1-C2-C4-C5 175°; C2-C4-C5-O6 102°; C4-C5-C7-C8 -7°; C7-C8-C9-C10 -121°; C8-C9-C10-F11 62° | 1.23
- 5: C1-C2-C4-C5 -64°; C2-C4-C5-O6 98°; C4-C5-C7-C8 -2°; C7-C8-C9-C10 125°; C8-C9-C10-F11 -61° | 2.07

CC(C)CC(=O)/C=C\CC(F)(F)F:

- 1: C1-C2-C4-C5 -168°; C2-C4-C5-O6 14°; C4-C5-C7-C8 172°; C7-C8-C9-C10 -165°; C8-C9-C10-F11 61° | 0.00
- 2: C1-C2-C4-C5 -70°; C2-C4-C5-O6 -7°; C4-C5-C7-C8 170°; C7-C8-C9-C10 -164°; C8-C9-C10-F11 -179° | 0.07
- 3: C1-C2-C4-C5 -167°; C2-C4-C5-O6 11°; C4-C5-C7-C8 164°; C7-C8-C9-C10 -138°; C8-C9-C10-F11 63° | 0.82
- 4: C1-C2-C4-C5 -180°; C2-C4-C5-O6 -117°; C4-C5-C7-C8 -152°; C7-C8-C9-C10 129°; C8-C9-C10-F11 58° | 1.68